Computed bonds broken and formed (isolated molecules, 298.15 K, bond dissociation enthalpies in kJ/mol, ±2 kJ/mol)

O=C(O)c1nncs1 + N -> NC(=O)c1nncs1 + O: ΔH -24 kJ/mol
  broken: C-O in O=C(O)c1nncs1 462, N-H in N 449
  formed: C-N in NC(=O)c1nncs1 439, O-H in O 496